# Bond dissociation enthalpies, calculated (gas phase, 298.15 K, some bonds left out, ±0.03 eV)

## CC(=O)Nc1ccoc1S(=O)(=O)Cc1nnno1

bond,radicals formed,bond dissociation enthalpy (eV)
C-N,CC([NH])=O + O=S(=O)(Cc1nnno1)c1[c]cco1,5.318
C-H,CC(=O)Nc1[c]coc1S(=O)(=O)Cc1nnno1 + [H],5.251
C-H,CC(=O)Nc1c[c]oc1S(=O)(=O)Cc1nnno1 + [H],5.212
N-H,CC(=O)[N]c1ccoc1S(=O)(=O)Cc1nnno1 + [H],4.445
C-H,[CH2]C(=O)Nc1ccoc1S(=O)(=O)Cc1nnno1 + [H],4.262
C-H,CC(=O)Nc1ccoc1S(=O)(=O)[CH]c1nnno1 + [H],4.133
C-S,CC(=O)Nc1[c]occ1 + O=[S](=O)Cc1nnno1,4.132
C-C,[CH3] + O=[C]Nc1ccoc1S(=O)(=O)Cc1nnno1,3.948
C-N,C[C]=O + [NH]c1ccoc1S(=O)(=O)Cc1nnno1,3.820
C-S,CC(=O)Nc1ccoc1[S](=O)=O + [CH2]c1nnno1,2.642

## CC(=O)Nc1ccsn1

bond,radicals formed,bond dissociation enthalpy (eV)
C-H,CC(=O)Nc1[c]csn1 + [H],5.097
C-H,CC(=O)Nc1c[c]sn1 + [H],5.077
C-N,CC([NH])=O + [c]1ccsn1,4.862
N-H,CC(=O)[N]c1ccsn1 + [H],4.417
C-H,[CH2]C(=O)Nc1ccsn1 + [H],4.249
C-C,[CH3] + O=[C]Nc1ccsn1,3.864
C-N,C[C]=O + [NH]c1ccsn1,3.715

## CC(=O)Nc1cn(C(=O)c2cc(F)ccc2Sc2nnno2)nn1

bond,radicals formed,bond dissociation enthalpy (eV)
C-F,CC(=O)Nc1cn(C(=O)c2c[c]ccc2Sc2nnno2)nn1 + [F],5.475
C-H,CC(=O)Nc1[c]n(C(=O)c2cc(F)ccc2Sc2nnno2)nn1 + [H],5.398
C-N,CC([NH])=O + O=C(c1cc(F)ccc1Sc1nnno1)n1c[c]nn1,5.222
C-H,CC(=O)Nc1cn(C(=O)c2[c]c(F)ccc2Sc2nnno2)nn1 + [H],5.063
C-H,CC(=O)Nc1cn(C(=O)c2cc(F)[c]cc2Sc2nnno2)nn1 + [H],5.033
C-H,CC(=O)Nc1cn(C(=O)c2cc(F)c[c]c2Sc2nnno2)nn1 + [H],4.969
C-C,CC(=O)Nc1cn([C]=O)nn1 + Fc1c[c]c(Sc2nnno2)cc1,4.472
N-H,CC(=O)[N]c1cn(C(=O)c2cc(F)ccc2Sc2nnno2)nn1 + [H],4.373
C-H,[CH2]C(=O)Nc1cn(C(=O)c2cc(F)ccc2Sc2nnno2)nn1 + [H],4.249
C-C,[CH3] + O=[C]Nc1cn(C(=O)c2cc(F)ccc2Sc2nnno2)nn1,3.948
C-S,CC(=O)Nc1cn(C(=O)c2[c]ccc(F)c2)nn1 + [S]c1nnno1,3.753
C-N,C[C]=O + [NH]c1cn(C(=O)c2cc(F)ccc2Sc2nnno2)nn1,3.736
C-N,CC(=O)NC1=C[N]N=N1 + O=[C]c1cc(F)ccc1Sc1nnno1,3.609

## CC(=O)Nc1cn[nH]n1

bond,radicals formed,bond dissociation enthalpy (eV)
C-H,CC(=O)Nc1[c]n[nH]n1 + [H],5.273
C-N,CC([NH])=O + [c]1cn[nH]n1,5.109
N-H,CC(=O)[N]c1cn[nH]n1 + [H],4.361
N-H,CC(=O)NC1=N[N]N=C1 + [H],4.351
C-H,[CH2]C(=O)Nc1cn[nH]n1 + [H],4.252
C-C,[CH3] + O=[C]Nc1cn[nH]n1,3.891
C-N,C[C]=O + [NH]c1cn[nH]n1,3.692

## CC(=O)Nc1cnc(C#N)cc1C

bond,radicals formed,bond dissociation enthalpy (eV)
C-C,CC(=O)Nc1cn[c]cc1C + [C]#N,5.527
C-H,CC(=O)Nc1cnc(C#N)[c]c1C + [H],4.944
C-N,CC([NH])=O + Cc1[c]cnc(C#N)c1,4.764
C-H,CC(=O)Nc1[c]nc(C#N)cc1C + [H],4.671
C-C,CC(=O)Nc1[c]cc(C#N)nc1 + [CH3],4.507
C-H,[CH2]C(=O)Nc1cnc(C#N)cc1C + [H],4.250
N-H,CC(=O)[N]c1cnc(C#N)cc1C + [H],4.171
C-H,[CH2]c1cc(C#N)ncc1NC(C)=O + [H],3.966
C-C,[CH3] + Cc1cc(C#N)ncc1N[C]=O,3.859
C-N,C[C]=O + Cc1cc(C#N)ncc1[NH],3.529

## CC(=O)Nc1cnc(C(=O)c2cccc3[nH]cnc23)cc1F

bond,radicals formed,bond dissociation enthalpy (eV)
C-F,CC(=O)Nc1[c]cc(C(=O)c2cccc3[nH]cnc23)nc1 + [F],5.467
C-H,CC(=O)Nc1cnc(C(=O)c2cccc3[nH]cnc23)[c]c1F + [H],5.068
C-H,CC(=O)Nc1cnc(C(=O)c2cccc3[nH][c]nc23)cc1F + [H],5.024
C-H,CC(=O)Nc1cnc(C(=O)c2[c]ccc3[nH]cnc23)cc1F + [H],4.966
C-H,CC(=O)Nc1cnc(C(=O)c2cc[c]c3[nH]cnc23)cc1F + [H],4.919
C-H,CC(=O)Nc1cnc(C(=O)c2c[c]cc3[nH]cnc23)cc1F + [H],4.911
C-N,CC([NH])=O + O=C(c1cc(F)[c]cn1)c1cccc2[nH]cnc12,4.857
C-H,CC(=O)Nc1[c]nc(C(=O)c2cccc3[nH]cnc23)cc1F + [H],4.711
C-C,CC(=O)Nc1cnc([C]=O)cc1F + [c]1cccc2[nH]cnc12,4.365
N-H,CC(=O)Nc1cnc(C(=O)c2cccc3c2N=C[N]3)cc1F + [H],4.354
N-H,CC(=O)[N]c1cnc(C(=O)c2cccc3[nH]cnc23)cc1F + [H],4.272
C-H,[CH2]C(=O)Nc1cnc(C(=O)c2cccc3[nH]cnc23)cc1F + [H],4.246
C-C,CC(=O)Nc1cn[c]cc1F + O=[C]c1cccc2[nH]cnc12,4.067
C-C,[CH3] + O=[C]Nc1cnc(C(=O)c2cccc3[nH]cnc23)cc1F,3.864
C-N,C[C]=O + [NH]c1cnc(C(=O)c2cccc3[nH]cnc23)cc1F,3.572

## CC(=O)Nc1cnc(COc2ccccc2)o1

bond,radicals formed,bond dissociation enthalpy (eV)
C-H,CC(=O)Nc1[c]nc(COc2ccccc2)o1 + [H],5.270
C-N,CC([NH])=O + [c]1cnc(COc2ccccc2)o1,5.132
C-H,CC(=O)Nc1cnc(COc2cc[c]cc2)o1 + [H],4.925
C-H,CC(=O)Nc1cnc(COc2[c]cccc2)o1 + [H],4.896
C-H,CC(=O)Nc1cnc(COc2c[c]ccc2)o1 + [H],4.881
C-C,CC(=O)Nc1cn[c]o1 + [CH2]Oc1ccccc1,4.703
C-O,CC(=O)Nc1cnc(C[O])o1 + [c]1ccccc1,4.448
C-H,[CH2]C(=O)Nc1cnc(COc2ccccc2)o1 + [H],4.240
C-C,[CH3] + O=[C]Nc1cnc(COc2ccccc2)o1,3.915
N-H,CC(=O)[N]c1cnc(COc2ccccc2)o1 + [H],3.806
C-H,CC(=O)Nc1cnc([CH]Oc2ccccc2)o1 + [H],3.686
C-N,C[C]=O + [NH]c1cnc(COc2ccccc2)o1,3.171
C-O,[CH2]c1ncc(NC(C)=O)o1 + [O]c1ccccc1,2.198

## CC(=O)Nc1cnc(OC2CCCCN2)nn1

bond,radicals formed,bond dissociation enthalpy (eV)
C-N,CC([NH])=O + [c]1cnc(OC2CCCCN2)nn1,4.858
C-O,CC(=O)Nc1cn[c]nn1 + [O]C1CCCCN1,4.749
C-H,CC(=O)Nc1[c]nc(OC2CCCCN2)nn1 + [H],4.654
N-H,CC(=O)[N]c1cnc(OC2CCCCN2)nn1 + [H],4.460
C-H,CC(=O)Nc1cnc(OC2[CH]CCCN2)nn1 + [H],4.376
C-H,CC(=O)Nc1cnc(OC2CC[CH]CN2)nn1 + [H],4.354
C-H,CC(=O)Nc1cnc(O[C]2CCCCN2)nn1 + [H],4.318
N-H,CC(=O)Nc1cnc(OC2CCCC[N]2)nn1 + [H],4.305
C-H,CC(=O)Nc1cnc(OC2C[CH]CCN2)nn1 + [H],4.283
C-H,[CH2]C(=O)Nc1cnc(OC2CCCCN2)nn1 + [H],4.250
C-H,CC(=O)Nc1cnc(OC2CCC[CH]N2)nn1 + [H],4.095
C-C,[CH3] + O=[C]Nc1cnc(OC2CCCCN2)nn1,3.899
C-N,C[C]=O + [NH]c1cnc(OC2CCCCN2)nn1,3.706
C-O,CC(=O)Nc1cnc([O])nn1 + [CH]1CCCCN1,3.333